Calculated dissociation curves (gas phase, molecules kept rigid in the shapes that they have in contact, zero with the same shapes far apart, machine-learned potential, ±0.1 kcal/mol):

C[C@@H](O)Br and pyridine, c1ccncc1, H···N

distance (Å),energy (kcal/mol)
1.39,-4.4
1.59,-11.2
1.79,-12.7
1.99,-11.9
2.19,-10.4
2.49,-7.8
2.79,-5.7
3.29,-3.4
3.79,-2.1
4.79,-0.9
5.79,-0.4
7.79,-0.2

formaldehyde, C=O and acetamide, CC(N)=O, C···O

distance (Å),energy (kcal/mol)
2.27,-3.7
2.47,-6.3
2.67,-6.9
2.87,-6.6
3.07,-5.9
3.37,-4.6
3.67,-3.6
4.17,-2.3
4.67,-1.6
5.67,-0.8
6.67,-0.5
8.67,-0.2

hydrosulfide, [SH-] and ethylene, C=C, S···H

distance (Å),energy (kcal/mol)
2.28,-3.2
2.48,-4.5
2.68,-4.8
2.88,-4.6
3.08,-4.2
3.38,-3.5
3.68,-2.8
4.18,-1.9
4.68,-1.3
5.68,-0.6
6.68,-0.3
8.68,-0.1

C=CC(=C)C=O and dimethyl sulfide, CSC, C···S

distance (Å),energy (kcal/mol)
2.85,-2.7
3.05,-4.7
3.25,-5.2
3.45,-4.9
3.65,-4.4
3.95,-3.4
4.25,-2.5
4.75,-1.6
5.25,-1.0
6.25,-0.4
7.25,-0.2
9.25,-0.1